Proton affinities (computed, gas phase, 298.15 K, ±0.5 kcal/mol):

c1ccn(-c2ccncc2)c1:

ion formed,atom,proton affinity (kcal/mol)
c1ccn(-c2cc[nH+]cc2)c1,N,227.7

[SiH3]COC(=S)COc1ccccc1:

ion formed,atom,proton affinity (kcal/mol)
[SiH3]COC(=[SH+])COc1ccccc1,S,206.7
[SiH3]COC(=S)C[OH+]c1ccccc1,O,200.5
[SiH3]C[OH+]C(=S)COc1ccccc1,O,185.0

CC(=O)C(O)C(=O)OCc1ccccc1:

ion formed,atom,proton affinity (kcal/mol)
CC(=O)C(O)C(=[OH+])OCc1ccccc1,O,205.2
CC(=[OH+])C(O)C(=O)OCc1ccccc1,O,204.1
CC(=O)C([OH2+])C(=O)OCc1ccccc1,O,200.1

CC(=O)OC1CC(C=O)CO1:

ion formed,atom,proton affinity (kcal/mol)
CC(=[OH+])OC1CC(C=O)CO1,O,209.0
CC(=O)[OH+]C1CC(C=O)CO1,O,199.4
CC(=O)OC1CC(C=O)C[OH+]1,O,197.4